Calculated conformers (isolated molecules, atoms numbered as in the SMILES, hydrogens last, ±0.1 kcal/mol):

**CS[C@H]1CC[C@H](B(O)O)CC1**

conformer  shape                                                                                                                energy above the lowest (kcal/mol)
1          C1-S2-C3-C4 67°; C5-C6-B7-O8 55°; C6-B7-O8-H21 -180°; C6-B7-O9-H22 0°; S2 on C3 equatorial; B7 on C6 equatorial      0.00
2          C1-S2-C3-C4 170°; C5-C6-B7-O8 46°; C6-B7-O8-H21 179°; C6-B7-O9-H22 -179°; S2 on C3 equatorial; B7 on C6 equatorial   2.86
3          C1-S2-C3-C4 -62°; C5-C6-B7-O8 177°; C6-B7-O8-H21 0°; C6-B7-O9-H22 1°; S2 on C3 equatorial; B7 on C6 equatorial       2.86
4          C1-S2-C3-C4 67°; C5-C6-B7-O8 -109°; C6-B7-O8-H21 178°; C6-B7-O9-H22 -178°; S2 on C3 equatorial; B7 on C6 equatorial  2.93
5          C1-S2-C3-C4 58°; C5-C6-B7-O8 26°; C6-B7-O8-H21 176°; C6-B7-O9-H22 -177°                                              9.10

**CS[C@H]1CC[C@@H](C(F)F)CC1**

conformer  shape                                                                     energy above the lowest (kcal/mol)
1          C1-S2-C3-C4 165°; C5-C6-C7-F8 -178°; S2 on C3 axial; C7 on C6 equatorial  0.00
2          C1-S2-C3-C4 169°; C5-C6-C7-F8 -59°; S2 on C3 equatorial; C7 on C6 axial   1.17
3          C1-S2-C3-C4 -64°; C5-C6-C7-F8 -59°; S2 on C3 equatorial; C7 on C6 axial   1.76
4          C1-S2-C3-C4 70°; C5-C6-C7-F8 -175°; S2 on C3 equatorial; C7 on C6 axial   2.28
5          C1-S2-C3-C4 -93°; C5-C6-C7-F8 -178°; S2 on C3 axial; C7 on C6 equatorial  4.58

**CS[C@H]1CC[C@H](C(F)F)CC1**

conformer  shape                                                                         energy above the lowest (kcal/mol)
1          C1-S2-C3-C4 168°; C5-C6-C7-F8 177°; S2 on C3 equatorial; C7 on C6 equatorial  0.00
2          C1-S2-C3-C4 -60°; C5-C6-C7-F8 59°; S2 on C3 equatorial; C7 on C6 equatorial   0.78
3          C1-S2-C3-C4 72°; C5-C6-C7-F8 -61°                                             5.16
4          C1-S2-C3-C4 56°; C5-C6-C7-F8 55°                                              5.72
5          C1-S2-C3-C4 178°; C5-C6-C7-F8 61°                                             5.95

**CS[C@H]1CC[C@@H](C(N)=O)CC1**

conformer  shape                                                                                        energy above the lowest (kcal/mol)
1          C1-S2-C3-C4 167°; C5-C6-C7-N8 -123°; C6-C7-N8-H21 -2°; S2 on C3 axial; C7 on C6 equatorial   0.00
2          C1-S2-C3-C4 65°; C5-C6-C7-N8 173°; C6-C7-N8-H21 11°; S2 on C3 equatorial; C7 on C6 axial     0.05
3          C1-S2-C3-C4 170°; C5-C6-C7-N8 176°; C6-C7-N8-H21 171°; S2 on C3 equatorial; C7 on C6 axial   0.08
4          C1-S2-C3-C4 70°; C5-C6-C7-N8 61°; C6-C7-N8-H21 178°; S2 on C3 axial; C7 on C6 equatorial     0.10
5          C1-S2-C3-C4 -68°; C5-C6-C7-N8 -62°; C6-C7-N8-H21 -172°; S2 on C3 equatorial; C7 on C6 axial  0.10

**CS[C@H]1CC[C@H](C=O)CC1**

conformer  shape                                                                        energy above the lowest (kcal/mol)
1          C1-S2-C3-C4 68°; C5-C6-C7-O8 -2°; S2 on C3 equatorial; C7 on C6 equatorial   0.00
2          C1-S2-C3-C4 -61°; C5-C6-C7-O8 -1°; S2 on C3 equatorial; C7 on C6 equatorial  0.64
3          C1-S2-C3-C4 167°; C5-C6-C7-O8 -131°; S2 on C3 axial; C7 on C6 axial          0.69
4          C1-S2-C3-C4 165°; C5-C6-C7-O8 -5°                                            4.73
5          C1-S2-C3-C4 72°; C5-C6-C7-O8 1°                                              4.99

**CS[C@H]1CC[C@H](CC(=O)O)CC1**

conformer  shape                                                                                                               energy above the lowest (kcal/mol)
1          C1-S2-C3-C4 70°; C5-C6-C7-C8 70°; C6-C7-C8-O9 15°; C7-C8-O10-H24 -178°; S2 on C3 equatorial; C7 on C6 equatorial    0.00
2          C1-S2-C3-C4 168°; C5-C6-C7-C8 69°; C6-C7-C8-O9 17°; C7-C8-O10-H24 -178°; S2 on C3 equatorial; C7 on C6 equatorial   0.02
3          C1-S2-C3-C4 67°; C5-C6-C7-C8 58°; C6-C7-C8-O9 -117°; C7-C8-O10-H24 -179°; S2 on C3 equatorial; C7 on C6 equatorial  0.41
4          C1-S2-C3-C4 -59°; C5-C6-C7-C8 70°; C6-C7-C8-O9 15°; C7-C8-O10-H24 -178°; S2 on C3 equatorial; C7 on C6 equatorial   0.47
5          C1-S2-C3-C4 70°; C5-C6-C7-C8 168°; C6-C7-C8-O9 -12°; C7-C8-O10-H24 -2°; S2 on C3 equatorial; C7 on C6 equatorial    4.87